Bonds broken and formed (computed, isolated molecules, 298.15 K, bond dissociation enthalpies in kJ/mol, from a machine-learned potential, ±2 kJ/mol):

COCC(N)C(=O)O + chloromethane (CCl) -> methane (C) + COC(Cl)C(N)C(=O)O; broken H-C in COCC(N)C(=O)O 400, C-Cl in chloromethane (CCl) 350; formed H-C in methane (C) 438, C-Cl in COC(Cl)C(N)C(=O)O 354; ΔH 750 - 792 = -42 kJ/mol

N#CCC(N)C(=O)O + hydrogen fluoride (F) -> N#CCF + glycine (NCC(=O)O); broken C-C in N#CCC(N)C(=O)O 263, F-H in hydrogen fluoride (F) 570; formed C-F in N#CCF 413, C-H in glycine (NCC(=O)O) 336; ΔH 833 - 749 = 84 kJ/mol